Calculated reaction energies (gas phase, 298.15 K, ±3 kJ/mol):

{"reaction": "C=COC(C=C)C=COC + Cl (hydrogen chloride) ⇌ C=COC(C=COC)CCCl", "reaction_enthalpy_kj_per_mol": -72}
{"reaction": "C=COC(C=C)C=COC + Cl (hydrogen chloride) ⇌ C=COC(C=C)CC(Cl)OC", "reaction_enthalpy_kj_per_mol": -75}
{"reaction": "C=COC(C=C)C=COC + C=CC=C (1,3-butadiene) ⇌ C=CC(C=COC)OC1CC=CCC1", "reaction_enthalpy_kj_per_mol": -161}
{"reaction": "C=COC(C=C)C=COC + BrBr (bromine) ⇌ C=COC(C=C)C(Br)C(Br)OC", "reaction_enthalpy_kj_per_mol": -114}
{"reaction": "C#CC=C=CC(F)(F)F + O (water) ⇌ C#CC=CC(O)C(F)(F)F", "reaction_enthalpy_kj_per_mol": -100}
{"reaction": "C#CC=C=CC(F)(F)F + C=CC=C (1,3-butadiene) ⇌ C#CC=C1CC=CCC1C(F)(F)F", "reaction_enthalpy_kj_per_mol": -240}
{"reaction": "C#CC=C=CC(F)(F)F + [H][H] (hydrogen) ⇌ C#CC=CCC(F)(F)F", "reaction_enthalpy_kj_per_mol": -195}
{"reaction": "C#CC=C=CC(F)(F)F + C (methane) ⇌ C#CC=C=C + CC(F)(F)F", "reaction_enthalpy_kj_per_mol": -11}